Conformers of CS[C@H]1CC[C@@H]2NCCC[C@]2(S(C)(=O)=O)CC1, calculated (isolated molecules, atoms numbered as in the SMILES, hydrogens last, from a machine-learned potential, ±0.1 kcal/mol):

{"conformer": "1", "shape": "C1-S2-C3-C4 168°; C10-C11-S12-C13 71°; C5 on C6 axial; S12 on C11 axial; C16 on C11 equatorial", "relative_energy_kcal_per_mol": 0.00}
{"conformer": "2", "shape": "C1-S2-C3-C4 62°; C10-C11-S12-C13 59°; C5 on C6 axial; S12 on C11 axial; C16 on C11 equatorial", "relative_energy_kcal_per_mol": 0.23}
{"conformer": "3", "shape": "C1-S2-C3-C4 63°; C10-C11-S12-C13 74°; C5 on C6 axial; S12 on C11 axial; C16 on C11 equatorial", "relative_energy_kcal_per_mol": 0.40}
{"conformer": "4", "shape": "C1-S2-C3-C4 165°; C10-C11-S12-C13 61°; C5 on C6 axial; S12 on C11 axial; C16 on C11 equatorial", "relative_energy_kcal_per_mol": 1.95}
{"conformer": "5", "shape": "C1-S2-C3-C4 176°; C10-C11-S12-C13 -70°", "relative_energy_kcal_per_mol": 2.04}